Calculated bonds broken and formed (isolated molecules, 298.15 K, bond dissociation enthalpies in kJ/mol, ±2 kJ/mol)

NCN=CCc1ccccc1 + ammonia, N -> NCN + N=CCc1ccccc1; broken C-N in NCN=CCc1ccccc1 297, N-H in ammonia, N 449; formed C-N in NCN 342, N-H in N=CCc1ccccc1 377; ΔH 746 - 719 = 27 kJ/mol

COC(=O)CSC[N+](=O)[O-] + hydrogen fluoride, F -> COC(=O)CSCF + O=[NH+][O-]; broken C-N in COC(=O)CSC[N+](=O)[O-] 221, F-H in hydrogen fluoride, F 570; formed C-F in COC(=O)CSCF 441, N-H in O=[NH+][O-] 294; ΔH 791 - 735 = 56 kJ/mol

O=Cc1ccc(CO)o1 + chloromethane, CCl -> acetaldehyde, CC=O + OCc1ccc(Cl)o1; broken C-C in O=Cc1ccc(CO)o1 444, C-Cl in chloromethane, CCl 350; formed C-C in acetaldehyde, CC=O 353, C-Cl in OCc1ccc(Cl)o1 423; ΔH 794 - 776 = 18 kJ/mol

CC(C)(C)C=CCCN + hydrogen chloride, Cl -> CC(C)(C)C=CCC(N)Cl + hydrogen, [H][H]; broken C-H in CC(C)(C)C=CCCN 384, Cl-H in hydrogen chloride, Cl 431; formed C-Cl in CC(C)(C)C=CCC(N)Cl 345, H-H in hydrogen, [H][H] 435; ΔH 815 - 780 = 35 kJ/mol